Conformers, computed (gas phase, atoms numbered as in the SMILES, hydrogens last, from a machine-learned potential, ±0.1 kcal/mol)

**N#C[C@@](O)(C=O)C[C@H]1CO1**

conformer  shape                                                                                                        energy above the lowest (kcal/mol)
1          C2-C3-O4-H11 114°; C2-C3-C5-O6 -122°; C2-C3-C7-C8 -54°; C3-C7-C8-C9 -142°; hydrogen bond O4-H···O6 1.99 Å    0.00
2          C2-C3-O4-H11 110°; C2-C3-C5-O6 -120°; C2-C3-C7-C8 62°; C3-C7-C8-C9 92°; hydrogen bond O4-H···O6 2.03 Å       1.64
3          C2-C3-O4-H11 -151°; C2-C3-C5-O6 106°; C2-C3-C7-C8 -179°; C3-C7-C8-C9 -125°; hydrogen bond O4-H···O10 1.88 Å  1.73
4          C2-C3-O4-H11 108°; C2-C3-C5-O6 -119°; C2-C3-C7-C8 -178°; C3-C7-C8-C9 92°; hydrogen bond O4-H···O6 2.04 Å     1.92
5          C2-C3-O4-H11 110°; C2-C3-C5-O6 -121°; C2-C3-C7-C8 65°; C3-C7-C8-C9 -154°; hydrogen bond O4-H···O6 2.03 Å     2.45

**N#C[C@@](O)(C=O)CCC(=O)O**

conformer  shape                                                                                                                        energy above the lowest (kcal/mol)
1          C2-C3-O4-H12 107°; C2-C3-C5-O6 -118°; C2-C3-C7-C8 174°; C3-C7-C8-C9 76°; C7-C8-C9-O10 5°; hydrogen bond O4-H···O6 1.99 Å     0.00
2          C2-C3-O4-H12 -80°; C2-C3-C5-O6 92°; C2-C3-C7-C8 40°; C3-C7-C8-C9 64°; C7-C8-C9-O10 -13°; hydrogen bond O4-H···O10 1.80 Å     0.31
3          C2-C3-O4-H12 111°; C2-C3-C5-O6 -120°; C2-C3-C7-C8 64°; C3-C7-C8-C9 180°; C7-C8-C9-O10 2°; hydrogen bond O4-H···O6 2.02 Å     1.02
4          C2-C3-O4-H12 108°; C2-C3-C5-O6 -120°; C2-C3-C7-C8 180°; C3-C7-C8-C9 -179°; C7-C8-C9-O10 -1°; hydrogen bond O4-H···O6 2.04 Å  2.04
5          C2-C3-O4-H12 111°; C2-C3-C5-O6 -121°; C2-C3-C7-C8 64°; C3-C7-C8-C9 179°; C7-C8-C9-O10 -130°; hydrogen bond O4-H···O6 2.03 Å  2.70

**N#C[C@@](O)(C=O)Cc1ccc(Cl)cc1**

conformer  shape                                                                                                      energy above the lowest (kcal/mol)
1          C2-C3-O4-H15 112°; C2-C3-C5-O6 -119°; C2-C3-C7-C8 -171°; C3-C7-C8-C9 101°; hydrogen bond O4-H···O6 2.02 Å  0.00
2          C2-C3-O4-H15 115°; C2-C3-C5-O6 -124°; C2-C3-C7-C8 -62°; C3-C7-C8-C9 80°; hydrogen bond O4-H···O6 2.01 Å    0.28
3          C2-C3-O4-H15 112°; C2-C3-C5-O6 -122°; C2-C3-C7-C8 62°; C3-C7-C8-C9 84°; hydrogen bond O4-H···O6 2.03 Å     0.48
4          C2-C3-O4-H15 -69°; C2-C3-C5-O6 97°; C2-C3-C7-C8 66°; C3-C7-C8-C9 -87°                                      1.68
5          C2-C3-O4-H15 -163°; C2-C3-C5-O6 99°; C2-C3-C7-C8 169°; C3-C7-C8-C9 90°                                     2.78